Bonds broken and formed (computed, gas phase, 298.15 K, bond dissociation enthalpies in kcal/mol, ±0.6 kcal/mol)

NC(=O)c1cc(C(F)(F)F)cc(Cl)n1 + OO -> NO + O=C(O)c1cc(C(F)(F)F)cc(Cl)n1; broken N-C in NC(=O)c1cc(C(F)(F)F)cc(Cl)n1 106.1, O-O in OO 50.1; formed N-O in NO 63.6, C-O in O=C(O)c1cc(C(F)(F)F)cc(Cl)n1 112.5; ΔH 156.2 - 176.1 = -19.9 kcal/mol

NC(=O)c1cc(C=O)nc(C(F)(F)F)c1 + Cl -> NC(=O)c1cc(Cl)nc(C=O)c1 + FC(F)F; broken C-C in NC(=O)c1cc(C=O)nc(C(F)(F)F)c1 103.3, Cl-H in Cl 103.0; formed C-Cl in NC(=O)c1cc(Cl)nc(C=O)c1 93.1, C-H in FC(F)F 106.6; ΔH 206.3 - 199.7 = 6.6 kcal/mol

NC(=O)c1cc(N)nc(C2CC2)c1 + N -> NN + NC(=O)c1ccnc(C2CC2)c1; broken N-C in NC(=O)c1cc(N)nc(C2CC2)c1 105.4, N-H in N 107.2; formed N-N in NN 65.4, C-H in NC(=O)c1ccnc(C2CC2)c1 107.1; ΔH 212.6 - 172.5 = 40.1 kcal/mol